Proton affinity by substituent (calculated, gas phase, 298.15 K, ±1.8 kJ/mol):

substituent,molecule,product,proton affinity (kJ/mol)
nitro,CC(N)C[N+](=O)[O-],CC([NH3+])C[N+](=O)[O-],899
aminomethyl,CC(N)CCN,CC([NH3+])CCN,988
acetoxy,CC(=O)OCC(C)N,CC(=O)OCC(C)[NH3+],948
mercapto,CC(N)CS,CC([NH3+])CS,920
amino,CC(N)CN,CC([NH3+])CN,957
carboxy,CC(N)CC(=O)O,CC([NH3+])CC(=O)O,939
vinyl,C=CCC(C)N,C=CCC(C)[NH3+],937
methoxycarbonyl,COC(=O)CC(C)N,COC(=O)CC(C)[NH3+],952
phenyl,CC(N)Cc1ccccc1,CC([NH3+])Cc1ccccc1,943
isopropyl,CC(C)CC(C)N,CC(C)CC(C)[NH3+],934
cyano,CC(N)CC#N,CC([NH3+])CC#N,884
trifluoromethyl,CC(N)CC(F)(F)F,CC([NH3+])CC(F)(F)F,898
formyl,CC(N)CC=O,CC([NH3+])CC=O,934
ethynyl,C#CCC(C)N,C#CCC(C)[NH3+],925
chloro,CC(N)CCl,CC([NH3+])CCl,907
hydroxy,CC(N)CO,CC([NH3+])CO,932
dimethylamino,CC(N)CN(C)C,CC([NH3+])CN(C)C,962
acetamido,CC(=O)NCC(C)N,CC(=O)NCC(C)[NH3+],977
cyclopropyl,CC(N)CC1CC1,CC([NH3+])CC1CC1,942
methyl,CCC(C)N,CCC(C)[NH3+],928
methylsulfonyl,CC(N)CS(C)(=O)=O,CC([NH3+])CS(C)(=O)=O,934
methoxy,COCC(C)N,COCC(C)[NH3+],942
benzyl,CC(N)CCc1ccccc1,CC([NH3+])CCc1ccccc1,961
fluoro,CC(N)CF,CC([NH3+])CF,905
tert-butyl,CC(N)CC(C)(C)C,CC([NH3+])CC(C)(C)C,942
hydroxymethyl,CC(N)CCO,CC([NH3+])CCO,959
H,CC(C)N,CC(C)[NH3+],922
bromo,CC(N)CBr,CC([NH3+])CBr,909
acetyl,CC(=O)CC(C)N,CC(=O)CC(C)[NH3+],951
carbamoyl,CC(N)CC(N)=O,CC([NH3+])CC(N)=O,967
methylthio,CSCC(C)N,CSCC(C)[NH3+],937
ethyl,CCCC(C)N,CCCC(C)[NH3+],932